Enthalpies of homolysis, computed (gas phase, 298.15 K, machine-learned potential, ±0.5 kcal/mol)

C=CC(SC=COC)P(C)C

bond: radicals formed, enthalpy of homolysis (kcal/mol)
C-S: C=C[CH]P(C)C + COC=C[S], 47.7
C-O: C=CC(SC=C[O])P(C)C + [CH3] (methyl radical), 54.5
C-P: C=C[CH]SC=COC + C[P]C, 55.4
C-P: C=CC([P]C)SC=COC + [CH3] (methyl radical), 74.9
C-H: C=C[C](SC=COC)P(C)C + [H] (hydrogen atom), 82.8
C-S: C=CC([S])P(C)C + [CH]=COC, 86.0
C-C: [CH]=C (vinyl radical) + COC=CS[CH]P(C)C, 91.5
C-H: [CH2]P(C)C(C=C)SC=COC + [H] (hydrogen atom), 97.6
C-H: [CH2]OC=CSC(C=C)P(C)C + [H] (hydrogen atom), 99.6
C-O: [CH]=CSC(C=C)P(C)C + C[O] (methoxy radical), 101.1
C-H: C=CC(S[C]=COC)P(C)C + [H] (hydrogen atom), 102.0
C-H: C=[C]C(SC=COC)P(C)C + [H] (hydrogen atom), 107.6
C-H: C=CC(SC=[C]OC)P(C)C + [H] (hydrogen atom), 110.0
C-H: [CH]=CC(SC=COC)P(C)C + [H] (hydrogen atom), 111.4

FC(F)(F)c1coc(-c2ccccc2)n1

C-H: FC(F)(F)c1coc(-c2cc[c]cc2)n1 + [H] (hydrogen atom), 113.1
C-H: FC(F)(F)c1coc(-c2c[c]ccc2)n1 + [H] (hydrogen atom), 113.2
C-H: FC(F)(F)c1coc(-c2[c]cccc2)n1 + [H] (hydrogen atom), 113.9
C-C: F[C](F)F + [c]1coc(-c2ccccc2)n1, 115.2
C-F: [F] (fluorine atom) + F[C](F)c1coc(-c2ccccc2)n1, 121.1
C-H: FC(F)(F)c1[c]oc(-c2ccccc2)n1 + [H] (hydrogen atom), 122.8
C-C: FC(F)(F)c1co[c]n1 + [c]1ccccc1 (phenyl radical), 129.5

CC(=O)c1cccc([N+](=O)[O-])c1

C-N: CC(=O)c1c[c]ccc1 + O=[N+][O-], 73.0
C-C: [CH3] (methyl radical) + O=[C]c1cccc([N+](=O)[O-])c1, 86.3
C-H: [CH2]C(=O)c1cccc([N+](=O)[O-])c1 + [H] (hydrogen atom), 96.6
C-C: C[C]=O (acetyl radical) + O=[N+]([O-])c1c[c]ccc1, 97.9
C-H: CC(=O)c1[c]ccc([N+](=O)[O-])c1 + [H] (hydrogen atom), 113.2
C-H: CC(=O)c1c[c]cc([N+](=O)[O-])c1 + [H] (hydrogen atom), 113.6
C-H: CC(=O)c1[c]c([N+](=O)[O-])ccc1 + [H] (hydrogen atom), 114.7
C-H: CC(=O)c1cc[c]c([N+](=O)[O-])c1 + [H] (hydrogen atom), 115.8